# Reaction energies, computed (isolated molecules, 298.15 K, machine-learned potential, ±0.03 eV)

| reaction | heat of reaction (eV) |
| --- | --- |
| CSCNC(=O)CC=O + hydrogen peroxide (OO) -> CS(=O)CNC(=O)CC=O + water (O) | -2.257 |